## Interaction energies (computed, gas phase, molecules kept rigid in the shapes that they have in contact, zero with the same shapes far apart, ±0.004 eV)

### c1ccsc1 (thiophene) and O=C=O (carbon dioxide), S···O

distance (Å): interaction energy (eV)
3.18: -0.038
3.38: -0.099
3.58: -0.112
3.78: -0.105
3.98: -0.090
4.28: -0.066
4.58: -0.047
5.08: -0.026
5.58: -0.014
6.58: -0.006
7.58: -0.003
9.58: -0.001

### CSCC(F)F and CC=O (acetaldehyde), S···C

2.89: -0.119
3.09: -0.208
3.29: -0.229
3.49: -0.217
3.69: -0.192
3.99: -0.150
4.29: -0.114
4.79: -0.072
5.29: -0.046
6.29: -0.021
7.29: -0.012
9.29: -0.005

### CCCB(C)C and C=O (formaldehyde), C···C

3.20: -0.030
3.40: -0.076
3.60: -0.087
3.80: -0.081
4.00: -0.070
4.30: -0.052
4.60: -0.037
5.10: -0.020
5.60: -0.012
6.60: -0.004
7.60: -0.002
9.60: -0.001

### CSCC(=O)Br and COC (dimethyl ether), Br···O

3.13: -0.174
3.33: -0.225
3.53: -0.237
3.73: -0.230
3.93: -0.214
4.23: -0.187
4.53: -0.159
5.03: -0.118
5.53: -0.084
6.53: -0.040
7.53: -0.020
9.53: -0.007

### C=CS and Fc1ccccc1 (fluorobenzene), S···C

3.55: -0.087
3.75: -0.149
3.95: -0.163
4.15: -0.155
4.35: -0.137
4.65: -0.108
4.95: -0.083
5.45: -0.052
5.95: -0.033
6.95: -0.014
7.95: -0.007
9.95: -0.002

### C/C(O)=C/CF and CC(=O)O (acetic acid), H···O

1.44: -0.252
1.64: -0.563
1.84: -0.632
2.04: -0.594
2.24: -0.516
2.54: -0.393
2.84: -0.290
3.34: -0.174
3.84: -0.106
4.84: -0.044
5.84: -0.020
7.84: -0.007